Computed bond lengths and angles (isolated molecules, atoms numbered as in the SMILES, hydrogens last):

O=[N+]([O-])c1ccc(C[P@H]Oc2ccccc2)cc1

bond: length (Å)
- O1=N2: 1.223
- N2-O3: 1.222
- N2-C4: 1.467
- C4:C5: 1.385
- C5:C6: 1.388
- C6:C7: 1.396
- C7-C8: 1.498
- C8-P9: 1.854
- P9-O10: 1.657
- O10-C11: 1.378
- C11:C12: 1.391
- C12:C13: 1.388
- C13:C14: 1.392
- C14:C15: 1.389
- C15:C16: 1.392
- C7:C17: 1.397
- C17:C18: 1.387
- C18:C4: 1.387
- C16:C11: 1.390

angle: value (degrees)
- O1-N2-O3: 124.7
- O1-N2-C4: 117.6
- O3-N2-C4: 117.7
- N2-C4-C5: 118.9
- N2-C4-C18: 118.9
- C5-C4-C18: 122.2
- C4-C5-C6: 118.5
- C5-C6-C7: 120.9
- C6-C7-C8: 120.0
- C6-C7-C17: 119.0
- C8-C7-C17: 120.7
- C7-C8-P9: 108.8
- C8-P9-O10: 99.2
- P9-O10-C11: 121.7

C#CC[C@H](C=O)CP(C)C

bond: length (Å)
- C1#C2: 1.206
- C2-C3: 1.460
- C3-C4: 1.529
- C4-C5: 1.510
- C5=O6: 1.208
- C4-C7: 1.536
- C7-P8: 1.849
- P8-C9: 1.835
- P8-C10: 1.837

angle: value (degrees)
- C1-C2-C3: 178.3
- C2-C3-C4: 111.8
- C3-C4-C5: 110.6
- C3-C4-C7: 112.5
- C5-C4-C7: 109.4
- C4-C5-O6: 124.0
- C4-C7-P8: 113.7
- C7-P8-C9: 98.2
- C7-P8-C10: 98.9
- C9-P8-C10: 99.2

c1coc([C@H]2CCCO2)c1

bond: length (Å)
- C1:C2: 1.353
- C2:O3: 1.363
- O3:C4: 1.363
- C4-C5: 1.492
- C5-C6: 1.531
- C6-C7: 1.525
- C7-C8: 1.518
- C8-O9: 1.431
- C4:C10: 1.355
- C10:C1: 1.435
- O9-C5: 1.424

angle: value (degrees)
- C2-C1-C10: 106.2
- C1-C2-O3: 110.5
- C2-O3-C4: 106.7
- O3-C4-C5: 116.1
- O3-C4-C10: 110.5
- C5-C4-C10: 133.4
- C4-C5-C6: 112.6
- C4-C5-O9: 108.7
- C6-C5-O9: 106.2
- C5-C6-C7: 101.5
- C6-C7-C8: 101.0
- C7-C8-O9: 105.8
- C8-O9-C5: 109.8
- C4-C10-C1: 106.1